**Reaction thermochemistry (computed, isolated molecules, 298.15 K, from a machine-learned potential, ±0.7 kcal/mol)**

reaction	ΔH (kcal/mol)	Gibbs energy of reaction (kcal/mol)	log10 K
C=CCF + O (water) -> OCCCF	-10.3	0.5	-0.4
CC(C)N1CCN([N+](=O)[O-])CC1 + C (methane) -> CC (ethane) + CCN1CCN([N+](=O)[O-])CC1	3.6	2.5	-1.8
C=Cc1ncccc1OC(C)=O + ClCl (chlorine) -> C=Cc1ncccc1OC(=O)CCl + Cl (hydrogen chloride)	-22.5	-21.4	15.7
COc1cccc(CCN)c1 + C (methane) -> CCc1cccc(OC)c1 + CN (methylamine)	5.6	3.3	-2.4